## Geometry of CN(C)C=C=CCCl, C6H10ClN, computed (gas phase, Å, at the energy minimum)

Rotational constants (GHz): 4.149, 0.662, 0.595

18
C6H10ClN
C -0.76 1.33 -0.74
N -1.29 0.58 0.38
C -1.97 1.40 1.36
C -0.40 -0.34 0.93
C 0.79 -0.66 0.45
C 1.90 -1.08 -0.10
C 1.93 -2.15 -1.13
Cl 2.47 -1.50 -2.71
H -0.39 0.65 -1.50
H 0.08 1.98 -0.43
H -1.55 1.95 -1.16
H -1.31 2.14 1.81
H -2.37 0.77 2.14
H -2.80 1.92 0.87
H -0.76 -0.83 1.83
H 2.86 -0.64 0.17
H 2.63 -2.94 -0.88
H 0.94 -2.57 -1.29